Calculated reaction enthalpies from bond strengths (gas phase, 298.15 K, bond dissociation enthalpies in kcal/mol, ±0.5 kcal/mol):

C#CCCC(=O)N=C + chloromethane (CCl) → C=NC(=O)CCC + chloroacetylene (C#CCl)
Broken: C-C in C#CCCC(=O)N=C 124.6, C-Cl in chloromethane (CCl) 83.6
Formed: C-C in C=NC(=O)CCC 89.6, C-Cl in chloroacetylene (C#CCl) 109.6
ΔH = 208.2 - 199.2 = 9.0 kcal/mol

CC(=O)CC=NCCN + water (O) → CC(=O)CC=NO + ethylamine (CCN)
Broken: N-C in CC(=O)CC=NCCN 76.8, O-H in water (O) 118.6
Formed: N-O in CC(=O)CC=NO 62.6, C-H in ethylamine (CCN) 101.7
ΔH = 195.4 - 164.3 = 31.1 kcal/mol

C#CCC=NCF + hydrogen fluoride (F) → FC=NCF + propyne (C#CC)
Broken: C-C in C#CCC=NCF 80.9, F-H in hydrogen fluoride (F) 136.3
Formed: C-F in FC=NCF 120.6, C-H in propyne (C#CC) 91.5
ΔH = 217.2 - 212.1 = 5.1 kcal/mol

CCN=CCC(N)=O + hydrogen bromide (Br) → NBr + CCN=CCC=O
Broken: N-C in CCN=CCC(N)=O 100.9, Br-H in hydrogen bromide (Br) 87.2
Formed: N-Br in NBr 52.1, C-H in CCN=CCC=O 89.3
ΔH = 188.1 - 141.4 = 46.7 kcal/mol

C#CCCCCCCO + methane (C) → 1-propanol (CCCO) + C#CCCCC
Broken: C-C in C#CCCCCCCO 88.9, C-H in methane (C) 104.7
Formed: C-C in 1-propanol (CCCO) 89.7, C-H in C#CCCCC 101.4
ΔH = 193.6 - 191.1 = 2.5 kcal/mol